Isomers (calculated, isolated molecules, 298.15 K)

C13H15N (±0.03 eV)

| isomer | ΔH relative to the lowest isomer listed (eV) |
| --- | --- |
| Cc1ccc([C@H]2CC[C@@H](C#N)C2)cc1 | 0.000 |
| C[C@H]1CC[C@@H](c2ccc(C#N)cc2)C1 | 0.019 |
| N#CC[C@H]1CC[C@H](c2ccccc2)C1 | 0.074 |
| Nc1ccc(C2=C[C@H]3CC[C@@H]2C3)cc1 | 0.451 |
| Cc1ccc([C@H]2CC[C@@H]2CC#N)cc1 | 0.718 |
| CC[C@H]1CC[C@@H]1c1ccc(C#N)cc1 | 0.761 |
| C#C[C@H]1CC[C@@H](c2ccc(N)cc2)C1 | 1.551 |
| C=C/C=C(/c1ccc(N)cc1)C1CC1 | 1.680 |
| CC#C[C@H]1CC[C@@H]1c1ccc(N)cc1 | 2.126 |
| C=CC/C=C(/c1ccncc1)C1CC1 | 2.160 |
| C#CC[C@H]1CC[C@@H]1c1ccc(N)cc1 | 2.267 |
| C(=C(C1CC1)C1CC1)c1ccncc1 | 2.404 |

C8H10O5S (±0.03 eV)

| isomer | ΔH relative to the lowest isomer listed (eV) |
| --- | --- |
| CS(=O)(=O)CC(=O)OCc1ccco1 | 0.000 |
| CC#CCC(=O)OC(=O)CS(C)(=O)=O | 0.752 |
| C#CCCC(=O)OC(=O)CS(C)(=O)=O | 0.869 |

C13H16OS (±0.011 eV)

| isomer | ΔH relative to the lowest isomer listed (eV) |
| --- | --- |
| C=C[C@H](CC)S/C=C/Oc1ccccc1 | 0.000 |
| C=C[C@H](CC)S/C=C\Oc1ccccc1 | 0.006 |

C11H11NO2 (±0.01 eV)

| isomer | ΔH relative to the lowest isomer listed (eV) |
| --- | --- |
| O=C(O)/C(=C/c1ccncc1)C1CC1 | 0.000 |
| O=C(O)/C(=C\c1ccncc1)C1CC1 | 0.124 |